# Deprotonation enthalpies (computed, gas phase, 298.15 K, ±0.5 kcal/mol)

## CSc1cnc(C(=O)O)nc1

{"ion_formed": "CSc1cnc(C(=O)[O-])nc1", "atom": "O", "deprotonation_enthalpy_kcal_per_mol": 338.5}

## CSc1cnc(C(N)=O)nc1

{"ion_formed": "CSc1cnc(C([NH-])=O)nc1", "atom": "N", "deprotonation_enthalpy_kcal_per_mol": 357.3}

## CSc1cnc(CO)nc1

{"ion_formed": "CSc1cnc(C[O-])nc1", "atom": "O", "deprotonation_enthalpy_kcal_per_mol": 371.9}

## CSc1cnc(NC(C)=O)nc1

{"ion_formed": "CSc1cnc([N-]C(C)=O)nc1", "atom": "N", "deprotonation_enthalpy_kcal_per_mol": 344.9}
{"ion_formed": "[CH2-]C(=O)Nc1ncc(SC)cn1", "atom": "C", "deprotonation_enthalpy_kcal_per_mol": 362.3}

## CSc1cnc(O)nc1

{"ion_formed": "CSc1cnc([O-])nc1", "atom": "O", "deprotonation_enthalpy_kcal_per_mol": 336.4}